## Electron affinities of radicals, computed (isolated molecules, 298.15 K, machine-learned potential, ±0.5 kcal/mol)

radical	anion	electron affinity (kcal/mol)
[CH2]S(=O)(=O)C1CCN1	[CH2-]S(=O)(=O)C1CCN1	55.4
CS(=O)(=O)[C]1CCN1	CS(=O)(=O)[C-]1CCN1	32.6